Conformers (calculated, isolated molecules, atoms numbered as in the SMILES, hydrogens last, ±0.1 kcal/mol)

**CO[C@](N)(O)Cc1ccc(C)cc1**

conformer,shape,energy above the lowest (kcal/mol)
1,C1-O2-C3-N4 67°; O2-C3-N4-H17 50°; O2-C3-O5-H19 90°; O2-C3-C6-C7 -170°; C3-C6-C7-C8 -78°,0.00
2,C1-O2-C3-N4 175°; O2-C3-N4-H17 160°; O2-C3-O5-H19 77°; O2-C3-C6-C7 -166°; C3-C6-C7-C8 -77°,0.37
3,C1-O2-C3-N4 61°; O2-C3-N4-H17 72°; O2-C3-O5-H19 -71°; O2-C3-C6-C7 68°; C3-C6-C7-C8 -81°,0.55
4,C1-O2-C3-N4 61°; O2-C3-N4-H17 40°; O2-C3-O5-H19 -67°; O2-C3-C6-C7 65°; C3-C6-C7-C8 -84°,0.71

**CO[C@](N)(O)Cc1ccc(N)cc1**

conformer,shape,energy above the lowest (kcal/mol)
1,C1-O2-C3-N4 68°; O2-C3-N4-H17 50°; O2-C3-O5-H19 90°; O2-C3-C6-C7 -169°; C3-C6-C7-C8 -75°,0.00
2,C1-O2-C3-N4 176°; O2-C3-N4-H17 38°; O2-C3-O5-H19 77°; O2-C3-C6-C7 -166°; C3-C6-C7-C8 -76°,0.38
3,C1-O2-C3-N4 63°; O2-C3-N4-H17 57°; O2-C3-O5-H19 84°; O2-C3-C6-C7 -65°; C3-C6-C7-C8 -100°,0.53
4,C1-O2-C3-N4 61°; O2-C3-N4-H17 -80°; O2-C3-O5-H19 -69°; O2-C3-C6-C7 66°; C3-C6-C7-C8 -82°,0.73
5,C1-O2-C3-N4 -176°; O2-C3-N4-H17 -168°; O2-C3-O5-H19 63°; O2-C3-C6-C7 -168°; C3-C6-C7-C8 -82°,1.77

**COC[C@](C)(N)O**

conformer,shape,energy above the lowest (kcal/mol)
1,C1-O2-C3-C4 180°; O2-C3-C4-C5 -175°; C3-C4-N6-H16 -172°; C3-C4-O7-H18 48°; hydrogen bond O7-H···O2 2.24 Å,0.00
2,C1-O2-C3-C4 -176°; O2-C3-C4-C5 -68°; C3-C4-N6-H16 173°; C3-C4-O7-H18 -45°; hydrogen bond O7-H···O2 2.17 Å,0.52
3,C1-O2-C3-C4 179°; O2-C3-C4-C5 66°; C3-C4-N6-H16 45°; C3-C4-O7-H18 81°,1.43
4,C1-O2-C3-C4 -178°; O2-C3-C4-C5 63°; C3-C4-N6-H16 -48°; C3-C4-O7-H18 166°,2.07